Computed conformers (isolated molecules, atoms numbered as in the SMILES, hydrogens last, ±0.4 kJ/mol)

C#Cc1ccccc1SCOCC

conformer: shape | relative energy (kJ/mol)
1: C7-C8-S9-C10 84°; C8-S9-C10-O11 67°; S9-C10-O11-C12 72°; C10-O11-C12-C13 -178° | 0.00
2: C7-C8-S9-C10 110°; C8-S9-C10-O11 -66°; S9-C10-O11-C12 -72°; C10-O11-C12-C13 178° | 0.29
3: C7-C8-S9-C10 -111°; C8-S9-C10-O11 67°; S9-C10-O11-C12 72°; C10-O11-C12-C13 78° | 5.46
4: C7-C8-S9-C10 -84°; C8-S9-C10-O11 -67°; S9-C10-O11-C12 -72°; C10-O11-C12-C13 -80° | 6.74
5: C7-C8-S9-C10 109°; C8-S9-C10-O11 -70°; S9-C10-O11-C12 174°; C10-O11-C12-C13 -179° | 8.90

N[C@@H]1C[C@@H](CO)OC1=O

1: H10-N1-C2-C3 179°; C3-C4-C5-O6 56°; C4-C5-O6-H18 77° | 0.00
2: H10-N1-C2-C3 61°; C3-C4-C5-O6 175°; C4-C5-O6-H18 -54° | 1.38
3: H10-N1-C2-C3 57°; C3-C4-C5-O6 56°; C4-C5-O6-H18 65° | 3.36
4: H10-N1-C2-C3 59°; C3-C4-C5-O6 -67°; C4-C5-O6-H18 -174° | 6.88
5: H10-N1-C2-C3 -87°; C3-C4-C5-O6 -66°; C4-C5-O6-H18 -78° | 8.86

c1ccc(CS[C@@H]2CNCC[C@@H]3CNCC[C@H]3C2)cc1

1: C3-C4-C5-S6 -131°; C4-C5-S6-C7 80°; C5-S6-C7-C8 -71°; C11 on C12 equatorial; C18 on C17 equatorial | 0.00
2: C3-C4-C5-S6 35°; C4-C5-S6-C7 65°; C5-S6-C7-C8 -164°; C11 on C12 equatorial; C18 on C17 equatorial | 0.70
3: C3-C4-C5-S6 -87°; C4-C5-S6-C7 179°; C5-S6-C7-C8 -164°; C11 on C12 equatorial; C18 on C17 equatorial | 2.70
4: C3-C4-C5-S6 147°; C4-C5-S6-C7 -82°; C5-S6-C7-C8 -159°; C11 on C12 equatorial; C18 on C17 equatorial | 3.47
5: C3-C4-C5-S6 -35°; C4-C5-S6-C7 -88°; C5-S6-C7-C8 -170°; C11 on C12 equatorial; C18 on C17 equatorial | 3.89

c1ccc(CS[C@@H]2CNCC[C@H]3CNCC[C@@H]3C2)cc1

1: C3-C4-C5-S6 63°; C4-C5-S6-C7 54°; C5-S6-C7-C8 -169°; C11 on C12 equatorial; C18 on C17 equatorial | 0.00
2: C3-C4-C5-S6 -76°; C4-C5-S6-C7 -60°; C5-S6-C7-C8 -72°; C11 on C12 equatorial; C18 on C17 equatorial | 1.00
3: C3-C4-C5-S6 -131°; C4-C5-S6-C7 73°; C5-S6-C7-C8 64°; C11 on C12 equatorial; C18 on C17 equatorial | 2.36
4: C3-C4-C5-S6 68°; C4-C5-S6-C7 64°; C5-S6-C7-C8 -90°; C11 on C12 equatorial; C18 on C17 equatorial | 3.19
5: C3-C4-C5-S6 -37°; C4-C5-S6-C7 -86°; C5-S6-C7-C8 53°; C11 on C12 equatorial; C18 on C17 equatorial | 3.80

CCOc1cccc(/C(C=O)=C\c2cn[nH]n2)c1

1: C1-C2-O3-C4 -177°; C2-O3-C4-C5 178°; C7-C8-C9-C10 -120°; C8-C9-C10-O11 -6°; C9-C12-C13-C14 9° | 0.00
2: C1-C2-O3-C4 -180°; C2-O3-C4-C5 0°; C7-C8-C9-C10 65°; C8-C9-C10-O11 -4°; C9-C12-C13-C14 9° | 1.81
3: C1-C2-O3-C4 -78°; C2-O3-C4-C5 177°; C7-C8-C9-C10 60°; C8-C9-C10-O11 -5°; C9-C12-C13-C14 13° | 4.10
4: C1-C2-O3-C4 79°; C2-O3-C4-C5 3°; C7-C8-C9-C10 64°; C8-C9-C10-O11 -4°; C9-C12-C13-C14 9° | 6.69
5: C1-C2-O3-C4 -80°; C2-O3-C4-C5 -1°; C7-C8-C9-C10 -115°; C8-C9-C10-O11 -4°; C9-C12-C13-C14 8° | 7.00

CC#C[C@@H]1O[C@@H]1C(C)C

conformer: shape; relative energy (kJ/mol)
1: O5-C6-C7-C8 75°; 0.00
2: O5-C6-C7-C8 77°; 0.03
3: O5-C6-C7-C8 -19°; 11.19
4: O5-C6-C7-C8 132°; 12.34